**Tautomers, computed (gas phase, 298.15 K, machine-learned potential, ±2 kJ/mol)**

| tautomer A | tautomer B | ΔH (A to B) (kJ/mol) | ΔG (A to B) (kJ/mol) | B at equilibrium (%) |
| --- | --- | --- | --- | --- |
| Oc1cccnc1Oc1ccccc1 | O=C1CC=CN=C1Oc1ccccc1 | 90.2 | 86.0 | <1 |
| CN(CC(F)(F)F)C(=O)CCl | CN(CC(F)(F)F)C(O)=CCl | 80.5 | 83.9 | <1 |
| O=C(O)CCCCO | OCCCC=C(O)O | 101.1 | 102.0 | <1 |
| C=Cc1cccc(OCC(=O)O)c1 | C=Cc1cccc(OC=C(O)O)c1 | 94.0 | 92.4 | <1 |
| C=Cc1cccc(NC(C)=O)n1 | C=Cc1cccc(NC(=C)O)n1 | 88.3 | 91.8 | <1 |
| C=Cc1cccc(NC(C)=O)n1 | C=Cc1cccc(=NC(C)=O)[nH]1 | 30.4 | 32.8 | <1 |
| C=Cc1cccc(NC(C)=O)n1 | C=Cc1cccc(=NC(=C)O)[nH]1 | 142.1 | 145.2 | <1 |
| C=Cc1cccc(NC(C)=O)n1 | C=Cc1cccc(N=C(C)O)n1 | 25.2 | 28.9 | <1 |
| O=C(CB(O)O)CC(O)c1ccncc1 | OB(O)C=C(O)CC(O)c1ccncc1 | 25.5 | 25.9 | <1 |
| O=C(CB(O)O)CC(O)c1ccncc1 | OB(O)CC(O)=CC(O)c1ccncc1 | 47.6 | 45.3 | <1 |